**Computed conformers of O=C(O)NCO (isolated molecules, atoms numbered as in the SMILES, hydrogens last, from a machine-learned potential, ±0.1 kcal/mol)**

conformer  shape                                                                                                  relative energy (kcal/mol)
1          O1-C2-O3-H7 1°; O1-C2-N4-C5 -9°; C2-N4-C5-O6 -65°; N4-C5-O6-H11 71°                                    0.00
2          O1-C2-O3-H7 2°; O1-C2-N4-C5 171°; C2-N4-C5-O6 -70°; N4-C5-O6-H11 73°                                   2.08
3          O1-C2-O3-H7 0°; O1-C2-N4-C5 0°; C2-N4-C5-O6 -179°; N4-C5-O6-H11 -180°                                  5.89
4          O1-C2-O3-H7 167°; O1-C2-N4-C5 156°; C2-N4-C5-O6 69°; N4-C5-O6-H11 60°; hydrogen bond O3-H···O6 1.94 Å  6.56
5          O1-C2-O3-H7 0°; O1-C2-N4-C5 -177°; C2-N4-C5-O6 178°; N4-C5-O6-H11 179°                                 7.30